Electron affinities of radicals (computed, gas phase, 298.15 K, machine-learned potential, ±0.4 kcal/mol)

radical	anion	electron affinity (kcal/mol)
[CH2]S(=O)CB(C)C	[CH2-]S(=O)CB(C)C	41.1
CB(C)[CH]S(C)=O	CB(C)[CH-]S(C)=O	60.5
N#Cc1cnc([NH])nc1	N#Cc1cnc([NH-])nc1	76.6